# Conformers (computed, isolated molecules, atoms numbered as in the SMILES, hydrogens last, ±0.4 kJ/mol)

## COc1ccc([N+](=O)[O-])nn1

conformer: shape | ΔE (kJ/mol)
- 1: C1-O2-C3-C4 -179°; C5-C6-N7-O8 -1° | 0.0
- 2: C1-O2-C3-C4 0°; C5-C6-N7-O8 -1° | 22.0

## C=CCC(=O)OO

- 1: C1-C2-C3-C4 -127°; C2-C3-C4-O5 -46°; C3-C4-O6-O7 178°; C4-O6-O7-H13 1°; hydrogen bond O7-H···O5 1.84 Å | 0.0
- 2: C1-C2-C3-C4 -114°; C2-C3-C4-O5 93°; C3-C4-O6-O7 177°; C4-O6-O7-H13 1°; hydrogen bond O7-H···O5 1.84 Å | 2.3
- 3: C1-C2-C3-C4 124°; C2-C3-C4-O5 -22°; C3-C4-O6-O7 178°; C4-O6-O7-H13 1°; hydrogen bond O7-H···O5 1.84 Å | 2.7
- 4: C1-C2-C3-C4 4°; C2-C3-C4-O5 -75°; C3-C4-O6-O7 -178°; C4-O6-O7-H13 -1°; hydrogen bond O7-H···O5 1.84 Å | 3.9

## CP(C)c1nc(C[C@H]2CCO[C@H]3CC[C@@H]23)nc2cccnc12

- 1: C1-P2-C4-N5 16°; N5-C6-C7-C8 -65°; C6-C7-C8-C9 177°; C7 on C8 equatorial; C13 on C12 axial; C14 on C15 axial | 0.0
- 2: C1-P2-C4-N5 16°; N5-C6-C7-C8 103°; C6-C7-C8-C9 175°; C7 on C8 equatorial; C13 on C12 axial; C14 on C15 axial | 1.4
- 3: C1-P2-C4-N5 -119°; N5-C6-C7-C8 60°; C6-C7-C8-C9 57°; C7 on C8 equatorial; C13 on C12 axial; C14 on C15 axial | 1.8
- 4: C1-P2-C4-N5 -118°; N5-C6-C7-C8 -167°; C6-C7-C8-C9 66°; C7 on C8 equatorial; C13 on C12 axial; C14 on C15 axial | 5.7
- 5: C1-P2-C4-N5 15°; N5-C6-C7-C8 73°; C6-C7-C8-C9 -70°; C7 on C8 equatorial; C13 on C12 axial; C14 on C15 axial | 6.4

## CC(C)CO[SiH2]S(C)(=O)=O

- 1: C1-C2-C4-O5 59°; C2-C4-O5-Si6 -150°; C4-O5-Si6-S7 67°; O5-Si6-S7-C8 66° | 0.0
- 2: C1-C2-C4-O5 175°; C2-C4-O5-Si6 171°; C4-O5-Si6-S7 70°; O5-Si6-S7-C8 65° | 1.8
- 3: C1-C2-C4-O5 63°; C2-C4-O5-Si6 -130°; C4-O5-Si6-S7 -67°; O5-Si6-S7-C8 -63° | 2.7
- 4: C1-C2-C4-O5 -60°; C2-C4-O5-Si6 -111°; C4-O5-Si6-S7 57°; O5-Si6-S7-C8 -178° | 5.0
- 5: C1-C2-C4-O5 -61°; C2-C4-O5-Si6 -140°; C4-O5-Si6-S7 66°; O5-Si6-S7-C8 -173° | 6.4

## C=C(/C=C/COC)[C@H]1CO1

- 1: C1-C2-C3-C4 174°; C3-C4-C5-O6 -124°; C4-C5-O6-C7 70°; C1-C2-C8-C9 -76° | 0.0
- 2: C1-C2-C3-C4 175°; C3-C4-C5-O6 -1°; C4-C5-O6-C7 178°; C1-C2-C8-C9 -77° | 0.5
- 3: C1-C2-C3-C4 175°; C3-C4-C5-O6 -10°; C4-C5-O6-C7 -81°; C1-C2-C8-C9 -76° | 2.8
- 4: C1-C2-C3-C4 -176°; C3-C4-C5-O6 2°; C4-C5-O6-C7 -179°; C1-C2-C8-C9 42° | 4.7
- 5: C1-C2-C3-C4 -179°; C3-C4-C5-O6 -126°; C4-C5-O6-C7 67°; C1-C2-C8-C9 42° | 5.3

## Cc1nc(S(=O)(=O)c2nnsn2)c(C[C@H](O)S(N)(=O)=O)[nH]1

- 1: N3-C4-S5-O6 178°; C4-S5-C8-N9 41°; C4-C13-C14-C15 132°; C13-C14-C15-O16 57°; C14-C15-O16-H28 -175°; hydrogen bond N18-H···N9 2.04 Å; hydrogen bond N21-H···O16 2.15 Å | 0.0
- 2: N3-C4-S5-O6 171°; C4-S5-C8-N9 -53°; C4-C13-C14-C15 -112°; C13-C14-C15-O16 28°; C14-C15-O16-H28 44°; hydrogen bond O16-H···N9 1.97 Å; hydrogen bond N21-H···O20 1.93 Å | 4.6
- 3: N3-C4-S5-O6 36°; C4-S5-C8-N9 -130°; C4-C13-C14-C15 -107°; C13-C14-C15-O16 -163°; C14-C15-O16-H28 -169°; hydrogen bond N18-H···O7 2.16 Å | 11.7
- 4: N3-C4-S5-O6 -155°; C4-S5-C8-N9 60°; C4-C13-C14-C15 -95°; C13-C14-C15-O16 37°; C14-C15-O16-H28 41°; hydrogen bond O16-H···O6 1.92 Å; hydrogen bond N21-H···O20 2.18 Å | 13.0
- 5: N3-C4-S5-O6 171°; C4-S5-C8-N9 -54°; C4-C13-C14-C15 89°; C13-C14-C15-O16 -62°; C14-C15-O16-H28 -30°; hydrogen bond O16-H···O6 1.92 Å | 19.9